Computed bond strengths of CC(C#N)CCN (gas phase, 298.15 K, ±0.4 kcal/mol):

| bond | radicals formed | bond dissociation enthalpy (kcal/mol) |
| --- | --- | --- |
| C-C | C[CH]C#N + [CH2]CN | 82.6 |
| C-C | [CH3] + N#C[CH]CCN | 83.3 |
| C-C | [CH2]C(C)C#N + [CH2]N | 84.8 |
| C-N | [CH2]CC(C)C#N + [NH2] | 86.6 |
| C-H | C[C](C#N)CCN + [H] | 90.1 |
| C-H | CC(C#N)C[CH]N + [H] | 92.3 |
| N-H | CC(C#N)CC[NH] + [H] | 99.4 |
| C-H | CC(C#N)[CH]CN + [H] | 101.0 |
| C-H | [CH2]C(C#N)CCN + [H] | 103.4 |
| C-C | C[CH]CCN + [C]#N | 120.5 |